## Isomers, computed (gas phase, 298.15 K)

### C14H22N2O5S3 (±0.3 kcal/mol)

isomer: ΔH relative to the lowest isomer listed (kcal/mol)
- CO[C@@]12O[C@@H](OC(=O)[C@@H]3SCC[C@H]4N[C@H]43)S[C@H]1N(C)[C@H](CCO)S2: 0.0
- CO[C@@]12O[C@@H](OC(=O)[C@H]3SCC[C@@H]4N[C@H]43)S[C@@H]1N(C)[C@H](CCO)S2: 15.6

### C8H12BrFN4OS (±0.3 kcal/mol)

- CC(=O)N[C@@H](Br)[C@@](C)(S)c1cn(CF)nn1: 0.0
- CC(=O)N[C@@H](Br)[C@](C)(S)c1cn(CF)nn1: 0.4

### C11H20N2O2S (±0.3 kcal/mol)

- CN[C@@]12CCCNC[C@@H]1CSC[C@H]2C(=O)O: 0.0
- CN[C@@]12CCCNC[C@H]1CSC[C@@H]2C(=O)O: 0.3
- CN[C@@]12CCCNC[C@H]1CSC[C@H]2C(=O)O: 2.4
- CN[C@@]12CCCNC[C@@H]1CSC[C@@H]2C(=O)O: 2.4

### C8H11BS (±0.5 kcal/mol)

- C=C(C)CBc1cccs1: 0.0
- C=C(C)BCc1cccs1: 7.5

### C11H14O2S (±0.2 kcal/mol)

- C=C[C@@H](S/C=C\COC)c1ccco1: 0.0
- C=C[C@@H](S/C=C/COC)c1ccco1: 0.8

### C12H15ClF3NO4 (±0.3 kcal/mol)

- COC(=O)[C@@H]1[C@@H](/N=C/C2CC2)[C@](Cl)(OC(F)(F)F)[C@H]1OC: 0.0
- COC(=O)[C@@H]1[C@@H](/N=C\C2CC2)[C@](Cl)(OC(F)(F)F)[C@H]1OC: 2.2
- COC(=O)[C@@H]1[C@@H](/N=C/C2CC2)[C@@](Cl)(OC(F)(F)F)[C@H]1OC: 4.4
- COC(=O)[C@@H]1[C@@H](/N=C\C2CC2)[C@@](Cl)(OC(F)(F)F)[C@H]1OC: 4.7

### C7H9NO3 (±0.2 kcal/mol)

- CC(=O)C[C@@](O)(C#N)[C@H]1CO1: 0.0
- CC(=O)C[C@@](O)(C#N)[C@@H]1CO1: 0.3

### C6H13BO (±0.4 kcal/mol)

- CC(=O)BCC(C)C: 0.0
- C=CCBCCCO: 14.4
- C=C(C)BCCOC: 18.9
- OCCBC1CCC1: 20.7
- OCBCC1CCC1: 21.3
- C=CCBCCOC: 22.7